## Conformers, computed (gas phase, atoms numbered as in the SMILES, hydrogens last, machine-learned potential, ±0.1 kcal/mol)

### CC(=O)Oc1cccc(/C=C\CC(C)C)c1

{"conformer": "1", "shape": "C1-C2-O4-C5 180°; C2-O4-C5-C6 -128°; C8-C9-C10-C11 141°; C10-C11-C12-C13 108°; C11-C12-C13-C14 61°", "relative_energy_kcal_per_mol": 0.00}
{"conformer": "2", "shape": "C1-C2-O4-C5 179°; C2-O4-C5-C6 125°; C8-C9-C10-C11 -139°; C10-C11-C12-C13 129°; C11-C12-C13-C14 173°", "relative_energy_kcal_per_mol": 0.31}
{"conformer": "3", "shape": "C1-C2-O4-C5 -180°; C2-O4-C5-C6 -71°; C8-C9-C10-C11 139°; C10-C11-C12-C13 -128°; C11-C12-C13-C14 66°", "relative_energy_kcal_per_mol": 1.13}
{"conformer": "4", "shape": "C1-C2-O4-C5 180°; C2-O4-C5-C6 121°; C8-C9-C10-C11 40°; C10-C11-C12-C13 133°; C11-C12-C13-C14 172°", "relative_energy_kcal_per_mol": 1.27}
{"conformer": "5", "shape": "C1-C2-O4-C5 179°; C2-O4-C5-C6 124°; C8-C9-C10-C11 46°; C10-C11-C12-C13 125°; C11-C12-C13-C14 -65°", "relative_energy_kcal_per_mol": 1.32}

### CC(=O)Oc1cccc(/C=C/CC(F)(F)F)c1

{"conformer": "1", "shape": "C1-C2-O4-C5 -180°; C2-O4-C5-C6 128°; C8-C9-C10-C11 -161°; C10-C11-C12-C13 118°; C11-C12-C13-F14 -63°", "relative_energy_kcal_per_mol": 0.00}
{"conformer": "2", "shape": "C1-C2-O4-C5 -178°; C2-O4-C5-C6 63°; C8-C9-C10-C11 -172°; C10-C11-C12-C13 119°; C11-C12-C13-F14 178°", "relative_energy_kcal_per_mol": 0.17}
{"conformer": "3", "shape": "C1-C2-O4-C5 -180°; C2-O4-C5-C6 -126°; C8-C9-C10-C11 -13°; C10-C11-C12-C13 120°; C11-C12-C13-F14 177°", "relative_energy_kcal_per_mol": 0.21}
{"conformer": "4", "shape": "C1-C2-O4-C5 -180°; C2-O4-C5-C6 -60°; C8-C9-C10-C11 13°; C10-C11-C12-C13 118°; C11-C12-C13-F14 178°", "relative_energy_kcal_per_mol": 0.30}
{"conformer": "5", "shape": "C1-C2-O4-C5 -179°; C2-O4-C5-C6 -129°; C8-C9-C10-C11 156°; C10-C11-C12-C13 111°; C11-C12-C13-F14 -64°", "relative_energy_kcal_per_mol": 0.31}

### CC(=O)Oc1cccc(/C=C\CC(F)(F)F)c1

{"conformer": "1", "shape": "C1-C2-O4-C5 -178°; C2-O4-C5-C6 -126°; C8-C9-C10-C11 136°; C10-C11-C12-C13 117°; C11-C12-C13-F14 -63°", "relative_energy_kcal_per_mol": 0.00}
{"conformer": "2", "shape": "C1-C2-O4-C5 -177°; C2-O4-C5-C6 -124°; C8-C9-C10-C11 135°; C10-C11-C12-C13 117°; C11-C12-C13-F14 -65°", "relative_energy_kcal_per_mol": 0.05}
{"conformer": "3", "shape": "C1-C2-O4-C5 -180°; C2-O4-C5-C6 128°; C8-C9-C10-C11 -138°; C10-C11-C12-C13 135°; C11-C12-C13-F14 59°", "relative_energy_kcal_per_mol": 0.65}
{"conformer": "4", "shape": "C1-C2-O4-C5 -180°; C2-O4-C5-C6 -65°; C8-C9-C10-C11 -136°; C10-C11-C12-C13 -117°; C11-C12-C13-F14 -58°", "relative_energy_kcal_per_mol": 1.26}
{"conformer": "5", "shape": "C1-C2-O4-C5 180°; C2-O4-C5-C6 -127°; C8-C9-C10-C11 -47°; C10-C11-C12-C13 117°; C11-C12-C13-F14 177°", "relative_energy_kcal_per_mol": 1.29}